Conformers, calculated (gas phase, atoms numbered as in the SMILES, hydrogens last, ±0.004 eV)

**CC[C@H]1CC[C@H](C(=O)O[C@@H]2CCNC2)CN1**

conformer: shape, ΔE (eV)
- 1: C1-C2-C3-C4 66°; C5-C6-C7-O8 -110°; C6-C7-O9-C10 -178°; C7-O9-C10-C11 -169°; C2 on C3 equatorial; C7 on C6 equatorial, 0.000
- 2: C1-C2-C3-C4 177°; C5-C6-C7-O8 -23°; C6-C7-O9-C10 177°; C7-O9-C10-C11 -168°; C2 on C3 equatorial; C7 on C6 equatorial, 0.006
- 3: C1-C2-C3-C4 -59°; C5-C6-C7-O8 -116°; C6-C7-O9-C10 -179°; C7-O9-C10-C11 -75°; C2 on C3 equatorial; C7 on C6 equatorial, 0.041
- 4: C1-C2-C3-C4 -57°; C5-C6-C7-O8 132°; C6-C7-O9-C10 -178°; C7-O9-C10-C11 -168°; C2 on C3 equatorial; C7 on C6 equatorial, 0.068
- 5: C1-C2-C3-C4 64°; C5-C6-C7-O8 -27°; C6-C7-O9-C10 177°; C7-O9-C10-C11 -79°; C2 on C3 equatorial; C7 on C6 equatorial, 0.069

**CC[C@H]1CC[C@@H](C(=O)O[C@@H]2CCNC2)CN1**

- 1: C1-C2-C3-C4 177°; C5-C6-C7-O8 -10°; C6-C7-O9-C10 -177°; C7-O9-C10-C11 -175°; C2 on C3 equatorial; C7 on C6 axial, 0.000
- 2: C1-C2-C3-C4 64°; C5-C6-C7-O8 -9°; C6-C7-O9-C10 -177°; C7-O9-C10-C11 -174°; C2 on C3 equatorial; C7 on C6 axial, 0.008
- 3: C1-C2-C3-C4 176°; C5-C6-C7-O8 -124°; C6-C7-O9-C10 180°; C7-O9-C10-C11 -173°; C2 on C3 axial; C7 on C6 equatorial, 0.145
- 4: C1-C2-C3-C4 176°; C5-C6-C7-O8 14°; C6-C7-O9-C10 -178°; C7-O9-C10-C11 -76°; C2 on C3 axial; C7 on C6 equatorial, 0.151
- 5: C1-C2-C3-C4 176°; C5-C6-C7-O8 -114°; C6-C7-O9-C10 -179°; C7-O9-C10-C11 -168°; C2 on C3 axial; C7 on C6 equatorial, 0.161

**CC[C@H]1CC[C@H](C(=O)O[C@H]2N[C@H]3[C@@H](CSC[C@@H]3S(N)(=O)=O)N2)CO1**

- 1: C1-C2-C3-C4 65°; C5-C6-C7-O8 -3°; C6-C7-O9-C10 -177°; C7-O9-C10-N11 77°; C16-C17-S18-N19 172°; C2 on C3 equatorial; C7 on C6 equatorial; N11 on C12 equatorial; N22 on C13 equatorial; S18 on C17 equatorial, 0.000
- 2: C1-C2-C3-C4 65°; C5-C6-C7-O8 152°; C6-C7-O9-C10 -174°; C7-O9-C10-N11 78°; C16-C17-S18-N19 -80°; C2 on C3 equatorial; C7 on C6 equatorial; N11 on C12 equatorial; N22 on C13 equatorial; S18 on C17 equatorial, 0.053
- 3: C1-C2-C3-C4 177°; C5-C6-C7-O8 -5°; C6-C7-O9-C10 -176°; C7-O9-C10-N11 78°; C16-C17-S18-N19 55°; C2 on C3 equatorial; C7 on C6 equatorial; N11 on C12 equatorial; N22 on C13 equatorial; S18 on C17 equatorial, 0.068
- 4: C1-C2-C3-C4 177°; C5-C6-C7-O8 -37°; C6-C7-O9-C10 -179°; C7-O9-C10-N11 74°; C16-C17-S18-N19 57°; C2 on C3 equatorial; C7 on C6 equatorial; N11 on C12 equatorial; N22 on C13 equatorial; S18 on C17 equatorial, 0.069
- 5: C1-C2-C3-C4 176°; C5-C6-C7-O8 96°; C6-C7-O9-C10 176°; C7-O9-C10-N11 172°; C16-C17-S18-N19 69°, 0.093

**CC[C@H]1CC[C@H](C(=O)O[C@@H]2N[C@H]3[C@@H](CSC[C@@H]3S(N)(=O)=O)N2)CO1**

- 1: C1-C2-C3-C4 69°; C5-C6-C7-O8 -154°; C6-C7-O9-C10 -177°; C7-O9-C10-N11 -163°; C16-C17-S18-N19 172°; C2 on C3 axial; C7 on C6 axial; N11 on C12 equatorial; N22 on C13 equatorial; S18 on C17 equatorial, 0.000
- 2: C1-C2-C3-C4 176°; C5-C6-C7-O8 -104°; C6-C7-O9-C10 -176°; C7-O9-C10-N11 -158°; C16-C17-S18-N19 -68°, 0.071
- 3: C1-C2-C3-C4 63°; C5-C6-C7-O8 -118°; C6-C7-O9-C10 -172°; C7-O9-C10-N11 -163°; C16-C17-S18-N19 59°; hydrogen bond N11-H···O21 2.27 Å, 0.099
- 4: C1-C2-C3-C4 177°; C5-C6-C7-O8 146°; C6-C7-O9-C10 -172°; C7-O9-C10-N11 -157°; C16-C17-S18-N19 -69°, 0.103
- 5: C1-C2-C3-C4 176°; C5-C6-C7-O8 -109°; C6-C7-O9-C10 170°; C7-O9-C10-N11 65°; C16-C17-S18-N19 172°; hydrogen bond N11-H···O8 2.18 Å, 0.140